## Computed electron affinities of radicals (gas phase, 298.15 K, ±0.5 kcal/mol)

radical: anion | electron affinity (kcal/mol)
- [CH2]C(=O)C1CC(=O)N(Cl)C1: [CH2-]C(=O)C1CC(=O)N(Cl)C1 | 59.2
- CC(=O)[C]1CC(=O)N(Cl)C1: CC(=O)[C-]1CC(=O)N(Cl)C1 | 51.8
- CC(=O)C1[CH]C(=O)N(Cl)C1: CC(=O)C1[CH-]C(=O)N(Cl)C1 | 56.3
- C=C(C)C([O])CC(=O)CN: C=C(C)C([O-])CC(=O)CN | 63.2
- C=C(C)C(O)[CH]C(=O)CN: C=C(C)C(O)[CH-]C(=O)CN | 56.6
- C=C(C)C(O)CC(=O)[CH]N: C=C(C)C(O)CC(=O)[CH-]N | 41.0
- COC(=O)c1nc(C([NH])=O)co1: COC(=O)c1nc(C([NH-])=O)co1 | 75.3
- [NH]C(=O)CC#CCF: [NH-]C(=O)CC#CCF | 73.1
- NC(=O)[CH]C#CCF: NC(=O)[CH-]C#CCF | 51.4
- C=CC([NH])NC=CCC#N: C=CC([NH-])NC=CCC#N | 40.6
- C=CC(N)[N]C=CCC#N: C=CC(N)[N-]C=CCC#N | 46.0
- C=CC(N)NC=C[CH]C#N: C=CC(N)NC=C[CH-]C#N | 35.4
- CC#CC=C(C([NH])=O)C1CC1: CC#CC=C(C([NH-])=O)C1CC1 | 69.2
- CC([O])c1ccc(C(F)(F)F)cc1: CC([O-])c1ccc(C(F)(F)F)cc1 | 59.0
- [CH2]C(=O)OC1CCN(C(F)(F)F)C1: [CH2-]C(=O)OC1CCN(C(F)(F)F)C1 | 48.1
- C=CCCN(C)C(=O)[CH]P(C)C: C=CCCN(C)C(=O)[CH-]P(C)C | 43.7